Calculated bond dissociation enthalpies (isolated molecules, 298.15 K, some bonds left out, from a machine-learned potential, ±3 kJ/mol)

COC12CCCCC(CN)C1C2:

bond,radicals formed,bond dissociation enthalpy (kJ/mol)
C-O,[CH3] (methyl radical) + NCC1CCCCC2([O])CC12,290.2
C-C,COC12CCCC[CH]C1C2 + [CH2]N,329.5
C-N,[CH2]C1CCCCC2(OC)CC12 + [NH2] (amino radical),360.1
C-H,COC12CCCCC([CH]N)C1C2 + [H] (hydrogen atom),389.1
C-O,C[O] (methoxy radical) + NCC1CCCC[C]2CC21,389.4
C-H,[CH2]OC12CCCCC(CN)C1C2 + [H] (hydrogen atom),401.8
C-H,COC12[CH]CCCC(CN)C1C2 + [H] (hydrogen atom),407.8
C-H,COC12CCCC[C](CN)C1C2 + [H] (hydrogen atom),407.9
C-H,COC12CCC[CH]C(CN)C1C2 + [H] (hydrogen atom),411.2
C-H,COC12CC[CH]CC(CN)C1C2 + [H] (hydrogen atom),412.0
C-H,COC12C[CH]CCC(CN)C1C2 + [H] (hydrogen atom),413.6
N-H,COC12CCCCC(C[NH])C1C2 + [H] (hydrogen atom),414.8
C-H,COC12CCCCC(CN)[C]1C2 + [H] (hydrogen atom),445.0
C-H,COC12[CH]C1C(CN)CCCC2 + [H] (hydrogen atom),455.6

COC12CCNC1(N(C)c1cccc3ccccc13)CCCS2:

bond,radicals formed,bond dissociation enthalpy (kJ/mol)
C-N,COC12CCN[C]1CCCS2 + C[N]c1cccc2ccccc12,226.1
C-N,COC12CCNC1([N]c1cccc3ccccc13)CCCS2 + [CH3] (methyl radical),250.9
C-O,C[O] (methoxy radical) + CN(c1cccc2ccccc12)C12CCCS[C]1CCN2,313.9
C-O,[CH3] (methyl radical) + CN(c1cccc2ccccc12)C12CCCSC1([O])CCN2,316.0
C-N,C[N]C12CCCSC1(OC)CCN2 + [c]1cccc2ccccc12,370.3
C-H,COC12C[CH]NC1(N(C)c1cccc3ccccc13)CCCS2 + [H] (hydrogen atom),380.5
C-H,[CH2]N(c1cccc2ccccc12)C12CCCSC1(OC)CCN2 + [H] (hydrogen atom),383.4
C-H,COC12CCNC1(N(C)c1cccc3ccccc13)CC[CH]S2 + [H] (hydrogen atom),385.1
N-H,COC12CC[N]C1(N(C)c1cccc3ccccc13)CCCS2 + [H] (hydrogen atom),388.6
C-H,[CH2]OC12CCNC1(N(C)c1cccc3ccccc13)CCCS2 + [H] (hydrogen atom),402.8
C-H,COC12[CH]CNC1(N(C)c1cccc3ccccc13)CCCS2 + [H] (hydrogen atom),403.0
C-H,COC12CCNC1(N(C)c1cccc3ccccc13)[CH]CCS2 + [H] (hydrogen atom),403.5
C-H,COC12CCNC1(N(C)c1cccc3ccccc13)C[CH]CS2 + [H] (hydrogen atom),406.4
C-H,COC12CCNC1(N(C)c1[c]ccc3ccccc13)CCCS2 + [H] (hydrogen atom),456.0
C-H,COC12CCNC1(N(C)c1c[c]cc3ccccc13)CCCS2 + [H] (hydrogen atom),458.5
C-H,COC12CCNC1(N(C)c1cccc3cc[c]cc13)CCCS2 + [H] (hydrogen atom),459.3
C-H,COC12CCNC1(N(C)c1cc[c]c3ccccc13)CCCS2 + [H] (hydrogen atom),463.2
C-H,COC12CCNC1(N(C)c1cccc3c[c]ccc13)CCCS2 + [H] (hydrogen atom),470.7
C-H,COC12CCNC1(N(C)c1cccc3ccc[c]c13)CCCS2 + [H] (hydrogen atom),471.1
C-H,COC12CCNC1(N(C)c1cccc3[c]cccc13)CCCS2 + [H] (hydrogen atom),472.1

COC1C(C(=O)c2c[nH]cc2F)SCCC1S(N)(=O)=O:

bond,radicals formed,bond dissociation enthalpy (kJ/mol)
C-S,COC1[CH]CCSC1C(=O)c1c[nH]cc1F + N[S](=O)=O,319.0
N-S,COC1C(C(=O)c2c[nH]cc2F)SCCC1[S](=O)=O + [NH2] (amino radical),320.6
C-C,COC1[CH]SCCC1S(N)(=O)=O + O=[C]c1c[nH]cc1F,325.2
C-O,[CH3] (methyl radical) + NS(=O)(=O)C1CCSC(C(=O)c2c[nH]cc2F)C1[O],352.0
C-H,COC1[C](C(=O)c2c[nH]cc2F)SCCC1S(N)(=O)=O + [H] (hydrogen atom),380.3
C-H,COC1C(C(=O)c2c[nH]cc2F)S[CH]CC1S(N)(=O)=O + [H] (hydrogen atom),396.6
N-H,COC1C(C(=O)C2=C[N]C=C2F)SCCC1S(N)(=O)=O + [H] (hydrogen atom),399.1
C-H,CO[C]1C(C(=O)c2c[nH]cc2F)SCCC1S(N)(=O)=O + [H] (hydrogen atom),403.4
C-H,[CH2]OC1C(C(=O)c2c[nH]cc2F)SCCC1S(N)(=O)=O + [H] (hydrogen atom),403.8
C-H,COC1C(C(=O)c2c[nH]cc2F)SC[CH]C1S(N)(=O)=O + [H] (hydrogen atom),418.1
N-H,COC1C(C(=O)c2c[nH]cc2F)SCCC1S([NH])(=O)=O + [H] (hydrogen atom),449.1
C-C,COC1C([C]=O)SCCC1S(N)(=O)=O + Fc1[c]c[nH]c1,461.8
C-H,COC1C(C(=O)c2[c][nH]cc2F)SCCC1S(N)(=O)=O + [H] (hydrogen atom),507.6
C-H,COC1C(C(=O)c2c[nH][c]c2F)SCCC1S(N)(=O)=O + [H] (hydrogen atom),511.8
C-F,COC1C(C(=O)c2[c]c[nH]c2)SCCC1S(N)(=O)=O + [F] (fluorine atom),532.7